Calculated geometry (gas phase, Å, at the energy minimum):

26
C9H11NO3S2
C 0.0479 -1.4036 1.5847
H 1.8151 -2.4357 2.2235
H -4.0103 0.8018 2.7748
C 0.3236 0.1664 -0.2222
O 2.0546 1.8366 -1.8711
H 1.6056 -0.5733 -3.1964
C 1.6722 -0.1657 -0.2728
H -4.3799 0.6128 0.2952
N -2.3674 1.0423 0.3330
H -3.9584 2.2826 -0.1201
C 2.2256 -1.0928 0.6031
C -1.9531 -0.1519 0.8439
O 4.0411 0.6196 -0.9827
H -0.0612 0.8938 -0.9236
S 2.6977 0.6165 -1.4792
H -1.6788 1.7653 0.2131
C -0.4935 -0.4531 0.7195
O -2.7275 -0.9386 1.3624
H 3.2846 -1.3032 0.5589
H -0.6105 -1.8828 2.2949
H 3.0312 -1.4549 -2.5540
C 2.6334 -0.4900 -2.8550
H 3.2578 -0.0423 -3.6252
C 1.4006 -1.7147 1.5343
C -3.7334 1.4487 0.5378
S -4.1168 2.0162 2.2233
SMILES: CS(=O)(=O)c1cccc(C(=O)NCS)c1

29
C11H14O3S
C 1.7693 -1.7587 -0.8929
C 2.3233 -4.4552 -1.4047
H -3.0289 4.3261 0.3674
C -2.9926 3.2814 0.6614
H 1.8537 -2.3115 1.1782
C 2.1610 -3.5631 -2.4584
C -2.1184 4.3804 2.9919
H 2.5377 -5.4957 -1.6022
H -0.6231 -0.4769 -1.3156
O -1.6957 2.8317 0.2575
C 2.2108 -4.0012 -0.0948
O -0.3264 1.2222 -0.1693
C 1.9357 -2.6620 0.1569
H 1.7615 -1.5318 -3.0245
H -0.4320 -0.7608 0.4154
H -2.4116 5.3644 2.6323
H 2.2511 -3.9077 -3.4790
C 1.4215 -0.3214 -0.6167
H 2.3397 -4.6884 0.7294
H -2.1545 4.3729 4.0780
H 1.9294 0.0284 0.2823
H -3.7635 2.7070 0.1561
C -0.0734 -0.1702 -0.4265
S -3.2721 3.1191 2.4193
H -1.1086 4.1464 2.6665
H 1.7416 0.3123 -1.4438
O -2.5155 0.7278 0.0768
C 1.8841 -2.2247 -2.2017
C -1.6040 1.5094 0.0607
SMILES: CSCOC(=O)OCCc1ccccc1

15
C5H8O2
H 1.9063 0.0439 0.2538
C -0.0100 0.2023 -2.3102
O 0.4734 1.5084 0.0497
H -1.7332 0.6087 0.9947
C 0.5524 -0.4545 -1.2997
H 0.4008 -1.6334 1.2772
H -1.9226 -0.9580 1.9468
O -0.1334 0.1341 2.3208
C 0.8338 0.1486 0.0411
H -0.1935 -0.2880 -3.2544
H -0.2864 1.2408 -2.2075
H 0.4548 1.7723 0.9761
H 0.8387 -1.4941 -1.4106
C -1.2659 -0.2231 1.5029
C 0.0849 -0.6080 1.1192
SMILES: C=C[C@@H](O)[C@@H]1CO1

15
C5H8O2
H 1.0515 -0.3017 1.6441
H -0.0306 -0.1478 -2.7148
H -1.0078 -0.4936 3.0624
C 0.0821 -0.1451 1.1832
O -0.7322 -1.3168 1.1199
C 1.1622 0.1767 -1.0170
C 0.0852 0.6760 -0.0915
O -1.1924 0.6757 -0.6789
H 2.1599 0.1326 -0.5927
H 1.7679 -0.5589 -2.8883
H -1.4917 -0.2411 -0.6593
C -1.1108 -0.2529 2.0131
H -2.0013 0.2845 1.7182
C 0.9546 -0.2009 -2.2749
H 0.3033 1.7134 0.1764
SMILES: C=C[C@@H](O)[C@H]1CO1